**Calculated reaction thermochemistry (isolated molecules, 298.15 K, machine-learned potential, ±0.03 eV)**

reaction: type; reaction enthalpy (eV); Gibbs energy of reaction (eV)
CN(CF)C(=O)CC(=O)O + methanol (CO) ⇌ COC(=O)CC(=O)N(C)CF + water (O): esterification with methanol; -0.182; -0.125
CN(CF)C(=O)CC(=O)O + methane (C) ⇌ CC(=O)N(C)CF + acetic acid (CC(=O)O): exchange of groups with methane; 0.010; -0.119
CN(CF)C(=O)CC(=O)O ⇌ CC(=O)N(C)CF + carbon dioxide (O=C=O): loss of carbon dioxide; -0.384; -0.860
CN(CF)C(=O)CC(=O)O + chlorine (ClCl) ⇌ CN(CF)C(=O)C(Cl)C(=O)O + hydrogen chloride (Cl): chlorination of a saturated carbon; -0.940; -0.912
CN(CF)C(=O)CC(=O)O + methane (C) ⇌ CCC(=O)N(C)CF + formic acid (O=CO): exchange of groups with methane; 0.333; 0.236
CN(CF)C(=O)CC(=O)O + chlorine (ClCl) ⇌ CN(C(=O)CC(=O)O)C(F)Cl + hydrogen chloride (Cl): chlorination of a saturated carbon; -1.183; -1.144
CN(CF)C(=O)CC(=O)O + methylamine (CN) ⇌ CNC(=O)CC(=O)N(C)CF + water (O): condensation of the acid with methylamine; -0.391; -0.385
CN(CF)C(=O)CC(=O)O + water (O) ⇌ CNCF + malonic acid (O=C(O)CC(=O)O): hydrolysis of the C(=O)-N bond; 0.171; 0.119
CN(CF)C(=O)CC(C)(C)C + methane (C) ⇌ isobutane (CC(C)C) + CCC(=O)N(C)CF: exchange of groups with methane; 0.160; 0.057
CN(CF)C(=O)CC(C)(C)C + chlorine (ClCl) ⇌ CC(C)(C)CC(=O)N(CF)CCl + hydrogen chloride (Cl): chlorination of a saturated carbon; -1.223; -1.175
CN(CF)C(=O)CC(C)(C)C + chlorine (ClCl) ⇌ CN(CF)C(=O)C(Cl)C(C)(C)C + hydrogen chloride (Cl): chlorination of a saturated carbon; -1.167; -1.142
CN(CF)C(=O)CC(C)(C)C + water (O) ⇌ CC(C)(C)CC(=O)O + CNCF: hydrolysis of the C(=O)-N bond; 0.068; 0.010
CN(CF)C(=O)CC(F)(F)F + water (O) ⇌ CNCF + O=C(O)CC(F)(F)F: hydrolysis of the C(=O)-N bond; 0.115; 0.061
CN(CF)C(=O)CC(F)(F)F + chlorine (ClCl) ⇌ CN(CF)C(=O)C(Cl)C(F)(F)F + hydrogen chloride (Cl): chlorination of a saturated carbon; -0.913; -0.881
CN(CF)C(=O)CC(F)(F)F + methane (C) ⇌ CC(=O)N(C)CF + CC(F)(F)F: exchange of groups with methane; -0.142; -0.215
CN(CF)C(=O)CC(F)(F)F + chlorine (ClCl) ⇌ O=C(CC(F)(F)F)N(CF)CCl + hydrogen chloride (Cl): chlorination of a saturated carbon; -1.225; -1.181
CN(CF)C(=O)CC(F)(F)F + methane (C) ⇌ CCC(=O)N(C)CF + fluoroform (FC(F)F): exchange of groups with methane; 0.218; 0.137
CN(CF)C(=O)CC1CC1 + chlorine (ClCl) ⇌ O=C(CC1CC1)N(CF)CCl + hydrogen chloride (Cl): chlorination of a saturated carbon; -1.274; -1.235
CN(CF)C(=O)CC1CC1 + chlorine (ClCl) ⇌ CN(CF)C(=O)CC1CC1Cl + hydrogen chloride (Cl): chlorination of a saturated carbon; -1.239; -1.201
CN(CF)C(=O)CC1CC1 + methane (C) ⇌ ethylcyclopropane (CCC1CC1) + CN(C=O)CF: exchange of groups with methane; 0.270; 0.173
CN(CF)C(=O)CC1CC1 + hydrogen ([H][H]) ⇌ CCCCC(=O)N(C)CF: opening of the three-membered ring with hydrogen; -1.598; -1.256
CN(CF)C(=O)CC1CC1 + methane (C) ⇌ CC(=O)N(C)CF + methylcyclopropane (CC1CC1): exchange of groups with methane; 0.088; -0.003
CN(CF)C(=O)CC1CC1 + hydrogen ([H][H]) ⇌ CC(C)CC(=O)N(C)CF: opening of the three-membered ring with hydrogen; -1.668; -1.311
CN(CF)C(=O)CC1CC1 + water (O) ⇌ CNCF + carboxymethylcyclopropane (O=C(O)CC1CC1): hydrolysis of the C(=O)-N bond; 0.083; 0.027
CN(CF)C(=O)CCN + methane (C) ⇌ CC(=O)N(C)CF + ethylamine (CCN): exchange of groups with methane; 0.168; 0.060
CN(CF)C(=O)CCN + water (O) ⇌ CNCF + NCCC(=O)O: hydrolysis of the C(=O)-N bond; 0.092; 0.036
CN(CF)C(=O)CCN + chlorine (ClCl) ⇌ CN(CF)C(=O)C(Cl)CN + hydrogen chloride (Cl): chlorination of a saturated carbon; -1.213; -1.183
CN(CF)C(=O)CCN + methane (C) ⇌ CCC(=O)N(C)CF + methylamine (CN): exchange of groups with methane; 0.249; 0.148
CN(CF)C(=O)CCN + chlorine (ClCl) ⇌ CN(CF)C(=O)CC(N)Cl + hydrogen chloride (Cl): chlorination of a saturated carbon; -1.468; -1.435
CN(CF)C(=O)CCc1ccccc1 + methane (C) ⇌ CCC(=O)N(C)CF + toluene (Cc1ccccc1): exchange of groups with methane; 0.143; 0.003
CN(CF)C(=O)CCc1ccccc1 + chlorine (ClCl) ⇌ CN(CF)C(=O)CCc1ccc(Cl)cc1 + hydrogen chloride (Cl): chlorination of the aromatic ring; -1.264; -1.218
CN(CF)C(=O)CCc1ccccc1 + nitric acid (O[N+](=O)[O-]) ⇌ CN(CF)C(=O)CCc1ccccc1[N+](=O)[O-] + water (O): nitration of the aromatic ring with nitric acid; -1.248; -1.155
CN(CF)C(=O)CCc1ccccc1 + chlorine (ClCl) ⇌ CN(C(=O)CCc1ccccc1)C(F)Cl + hydrogen chloride (Cl): chlorination of a saturated carbon; -1.303; -1.236
CN(CF)C(=O)CCc1ccccc1 + methane (C) ⇌ CCCc1ccccc1 + CN(C=O)CF: exchange of groups with methane; 0.321; 0.192
CN(CF)C(=O)CCc1ccccc1 + water (O) ⇌ CNCF + O=C(O)CCc1ccccc1: hydrolysis of the C(=O)-N bond; 0.112; 0.060
CN(CF)C(=O)CCc1ccccc1 + nitric acid (O[N+](=O)[O-]) ⇌ CN(CF)C(=O)CCc1cccc([N+](=O)[O-])c1 + water (O): nitration of the aromatic ring with nitric acid; -1.335; -1.245
CN(CF)C(=O)CCc1ccccc1 + chlorine (ClCl) ⇌ CN(CF)C(=O)C(Cl)Cc1ccccc1 + hydrogen chloride (Cl): chlorination of a saturated carbon; -1.170; -1.145
CN(CF)C(=O)CCl + chlorine (ClCl) ⇌ CN(C(=O)CCl)C(F)Cl + hydrogen chloride (Cl): chlorination of a saturated carbon; -1.224; -1.173
CN(CF)C(=O)CCl + methane (C) ⇌ chloroethane (CCCl) + CN(C=O)CF: exchange of groups with methane; 0.104; 0.013
CN(CF)C(=O)CCl + chlorine (ClCl) ⇌ O=C(CCl)N(CF)CCl + hydrogen chloride (Cl): chlorination of a saturated carbon; -1.223; -1.185
CN(CF)C(=O)CCl + water (O) ⇌ CNCF + O=C(O)CCl: hydrolysis of the C(=O)-N bond; 0.163; 0.108
CN(CF)C(=O)CCl + methane (C) ⇌ CC(=O)N(C)CF + chloromethane (CCl): exchange of groups with methane; 0.001; -0.054
CN(CF)C(=O)CCl + water (O) ⇌ CN(CF)C(=O)CO + hydrogen chloride (Cl): exchange of chlorine for hydroxyl; 0.051; 0.086
CN(CF)C(=O)CF + chlorine (ClCl) ⇌ O=C(CF)N(CF)CCl + hydrogen chloride (Cl): chlorination of a saturated carbon; -1.207; -1.173
CN(CF)C(=O)CF + methane (C) ⇌ CCF + CN(C=O)CF: exchange of groups with methane; 0.053; -0.039
CN(CF)C(=O)CF + methane (C) ⇌ CC(=O)N(C)CF + fluoromethane (CF): exchange of groups with methane; 0.026; -0.030
CN(CF)C(=O)CF + water (O) ⇌ CNCF + O=C(O)CF: hydrolysis of the C(=O)-N bond; 0.126; 0.075
CN(CF)C(=O)CF + chlorine (ClCl) ⇌ CN(CF)C(=O)C(F)Cl + hydrogen chloride (Cl): chlorination of a saturated carbon; -1.204; -1.179